# Computed bond dissociation enthalpy by substituent (gas phase, 298.15 K, ±2 kJ/mol)

substituent	molecule	product	bond dissociation enthalpy (kJ/mol)
H	O=[N+]([O-])c1ccc(CCO)cc1	O=[N+]([O-])c1ccc([CH]CO)cc1 + [H]	373
propargyl	C#CCC(O)Cc1ccc([N+](=O)[O-])cc1	C#CCC(O)[CH]c1ccc([N+](=O)[O-])cc1 + [H]	373
amino	NC(O)Cc1ccc([N+](=O)[O-])cc1	NC(O)[CH]c1ccc([N+](=O)[O-])cc1 + [H]	375
hydroxymethyl	O=[N+]([O-])c1ccc(CC(O)CO)cc1	O=[N+]([O-])c1ccc([CH]C(O)CO)cc1 + [H]	375
ethyl	CCC(O)Cc1ccc([N+](=O)[O-])cc1	CCC(O)[CH]c1ccc([N+](=O)[O-])cc1 + [H]	375
methoxy	COC(O)Cc1ccc([N+](=O)[O-])cc1	COC(O)[CH]c1ccc([N+](=O)[O-])cc1 + [H]	376
cyclobutyl	O=[N+]([O-])c1ccc(CC(O)C2CCC2)cc1	O=[N+]([O-])c1ccc([CH]C(O)C2CCC2)cc1 + [H]	376
aminomethyl	NCC(O)Cc1ccc([N+](=O)[O-])cc1	NCC(O)[CH]c1ccc([N+](=O)[O-])cc1 + [H]	376

substituent	molecule	product	bond dissociation enthalpy (kJ/mol)
carbamoyl	NC(=O)C(O)C(=O)CF	NC(=O)C(O)C(=O)[CH]F + [H]	376
formyl	O=CC(O)C(=O)CF	O=CC(O)C(=O)[CH]F + [H]	377
phenoxy	O=C(CF)C(O)Oc1ccccc1	O=C([CH]F)C(O)Oc1ccccc1 + [H]	378
methoxymethyl	COCC(O)C(=O)CF	COCC(O)C(=O)[CH]F + [H]	380
H	O=C(CO)CF	O=C([CH]F)CO + [H]	382
2-thienyl	O=C(CF)C(O)c1cccs1	O=C([CH]F)C(O)c1cccs1 + [H]	382

substituent	molecule	product	bond dissociation enthalpy (kJ/mol)
H	CSCCc1ccccc1	[CH2]SC + [CH2]c1ccccc1	293
fluoro	CSCCc1cccc(F)c1	[CH2]SC + [CH2]c1cccc(F)c1	293
methyl	CSCCc1cccc(C)c1	[CH2]SC + [CH2]c1cccc(C)c1	293
ethyl	CCc1cccc(CCSC)c1	[CH2]c1cccc(CC)c1 + [CH2]SC	294
hydroxymethyl	CSCCc1cccc(CO)c1	[CH2]SC + [CH2]c1cccc(CO)c1	294
chloro	CSCCc1cccc(Cl)c1	[CH2]SC + [CH2]c1cccc(Cl)c1	294
vinyl	C=Cc1cccc(CCSC)c1	[CH2]c1cccc(C=C)c1 + [CH2]SC	294
methoxy	COc1cccc(CCSC)c1	[CH2]c1cccc(OC)c1 + [CH2]SC	294
bromo	CSCCc1cccc(Br)c1	[CH2]SC + [CH2]c1cccc(Br)c1	294
hydroxy	CSCCc1cccc(O)c1	[CH2]SC + [CH2]c1cccc(O)c1	294
trifluoromethyl	CSCCc1cccc(C(F)(F)F)c1	[CH2]SC + [CH2]c1cccc(C(F)(F)F)c1	294
aminomethyl	CSCCc1cccc(CN)c1	[CH2]SC + [CH2]c1cccc(CN)c1	294
ethynyl	C#Cc1cccc(CCSC)c1	C#Cc1cccc([CH2])c1 + [CH2]SC	294
formyl	CSCCc1cccc(C=O)c1	[CH2]SC + [CH2]c1cccc(C=O)c1	295
amino	CSCCc1cccc(N)c1	[CH2]SC + [CH2]c1cccc(N)c1	295
mercapto	CSCCc1cccc(S)c1	[CH2]SC + [CH2]c1cccc(S)c1	295
cyano	CSCCc1cccc(C#N)c1	[CH2]SC + [CH2]c1cccc(C#N)c1	295
methylthio	CSCCc1cccc(SC)c1	[CH2]SC + [CH2]c1cccc(SC)c1	295
acetyl	CSCCc1cccc(C(C)=O)c1	[CH2]SC + [CH2]c1cccc(C(C)=O)c1	295
isopropyl	CSCCc1cccc(C(C)C)c1	[CH2]SC + [CH2]c1cccc(C(C)C)c1	295
carboxy	CSCCc1cccc(C(=O)O)c1	[CH2]SC + [CH2]c1cccc(C(=O)O)c1	295
cyclopropyl	CSCCc1cccc(C2CC2)c1	[CH2]SC + [CH2]c1cccc(C2CC2)c1	295
methoxycarbonyl	COC(=O)c1cccc(CCSC)c1	[CH2]c1cccc(C(=O)OC)c1 + [CH2]SC	295
nitro	CSCCc1cccc([N+](=O)[O-])c1	[CH2]SC + [CH2]c1cccc([N+](=O)[O-])c1	295
tert-butyl	CSCCc1cccc(C(C)(C)C)c1	[CH2]SC + [CH2]c1cccc(C(C)(C)C)c1	295
acetamido	CSCCc1cccc(NC(C)=O)c1	[CH2]SC + [CH2]c1cccc(NC(C)=O)c1	296
phenyl	CSCCc1cccc(-c2ccccc2)c1	[CH2]SC + [CH2]c1cccc(-c2ccccc2)c1	296
methylsulfonyl	CSCCc1cccc(S(C)(=O)=O)c1	[CH2]SC + [CH2]c1cccc(S(C)(=O)=O)c1	296
dimethylamino	CSCCc1cccc(N(C)C)c1	[CH2]SC + [CH2]c1cccc(N(C)C)c1	297
carbamoyl	CSCCc1cccc(C(N)=O)c1	[CH2]SC + [CH2]c1cccc(C(N)=O)c1	297
acetoxy	CSCCc1cccc(OC(C)=O)c1	[CH2]SC + [CH2]c1cccc(OC(C)=O)c1	297
benzyl	CSCCc1cccc(Cc2ccccc2)c1	[CH2]SC + [CH2]c1cccc(Cc2ccccc2)c1	298